Bond dissociation enthalpies (computed, isolated molecules, 298.15 K, machine-learned potential, ±2 kJ/mol):

CP(C)C(=O)C[Si](C)(C)C

{"bond": "C-H", "radicals_formed": "[CH2][Si](C)(C)CC(=O)P(C)C + [H]", "bond_dissociation_enthalpy_kj_per_mol": 424}
{"bond": "C-H", "radicals_formed": "[CH2]P(C)C(=O)C[Si](C)(C)C + [H]", "bond_dissociation_enthalpy_kj_per_mol": 404}
{"bond": "C-H", "radicals_formed": "CP(C)C(=O)[CH][Si](C)(C)C + [H]", "bond_dissociation_enthalpy_kj_per_mol": 395}
{"bond": "C-Si", "radicals_formed": "C[Si](C)CC(=O)P(C)C + [CH3]", "bond_dissociation_enthalpy_kj_per_mol": 387}
{"bond": "C-Si", "radicals_formed": "[CH2]C(=O)P(C)C + C[Si](C)C", "bond_dissociation_enthalpy_kj_per_mol": 369}
{"bond": "C-C", "radicals_formed": "CP(C)[C]=O + [CH2][Si](C)(C)C", "bond_dissociation_enthalpy_kj_per_mol": 327}
{"bond": "C-P", "radicals_formed": "[CH3] + C[P]C(=O)C[Si](C)(C)C", "bond_dissociation_enthalpy_kj_per_mol": 304}
{"bond": "C-P", "radicals_formed": "C[P]C + C[Si](C)(C)C[C]=O", "bond_dissociation_enthalpy_kj_per_mol": 267}

CP(C)C(=O)Cc1ccc(Cl)cc1

{"bond": "C-H", "radicals_formed": "CP(C)C(=O)Cc1c[c]c(Cl)cc1 + [H]", "bond_dissociation_enthalpy_kj_per_mol": 479}
{"bond": "C-H", "radicals_formed": "CP(C)C(=O)Cc1[c]cc(Cl)cc1 + [H]", "bond_dissociation_enthalpy_kj_per_mol": 472}
{"bond": "C-H", "radicals_formed": "[CH2]P(C)C(=O)Cc1ccc(Cl)cc1 + [H]", "bond_dissociation_enthalpy_kj_per_mol": 410}
{"bond": "C-C", "radicals_formed": "[CH2]C(=O)P(C)C + Clc1cc[c]cc1", "bond_dissociation_enthalpy_kj_per_mol": 408}
{"bond": "C-Cl", "radicals_formed": "CP(C)C(=O)Cc1cc[c]cc1 + [Cl]", "bond_dissociation_enthalpy_kj_per_mol": 406}
{"bond": "C-H", "radicals_formed": "CP(C)C(=O)[CH]c1ccc(Cl)cc1 + [H]", "bond_dissociation_enthalpy_kj_per_mol": 348}
{"bond": "C-P", "radicals_formed": "[CH3] + C[P]C(=O)Cc1ccc(Cl)cc1", "bond_dissociation_enthalpy_kj_per_mol": 305}
{"bond": "C-P", "radicals_formed": "C[P]C + O=[C]Cc1ccc(Cl)cc1", "bond_dissociation_enthalpy_kj_per_mol": 272}
{"bond": "C-C", "radicals_formed": "CP(C)[C]=O + [CH2]c1ccc(Cl)cc1", "bond_dissociation_enthalpy_kj_per_mol": 270}

CP(C)CC(=O)Cl

{"bond": "C-H", "radicals_formed": "[CH2]P(C)CC(=O)Cl + [H]", "bond_dissociation_enthalpy_kj_per_mol": 411}
{"bond": "C-H", "radicals_formed": "CP(C)[CH]C(=O)Cl + [H]", "bond_dissociation_enthalpy_kj_per_mol": 373}
{"bond": "C-Cl", "radicals_formed": "CP(C)C[C]=O + [Cl]", "bond_dissociation_enthalpy_kj_per_mol": 352}
{"bond": "C-C", "radicals_formed": "[CH2]P(C)C + O=[C]Cl", "bond_dissociation_enthalpy_kj_per_mol": 348}
{"bond": "C-P", "radicals_formed": "[CH3] + C[P]CC(=O)Cl", "bond_dissociation_enthalpy_kj_per_mol": 314}
{"bond": "C-P", "radicals_formed": "C[P]C + [CH2]C(=O)Cl", "bond_dissociation_enthalpy_kj_per_mol": 294}